# Electron affinities of radicals (calculated, gas phase, 298.15 K, ±2 kJ/mol)

radical,anion,electron affinity (kJ/mol)
[CH2]C(=O)Oc1cc2cccc(C(=O)OC)c2[nH]1,[CH2-]C(=O)Oc1cc2cccc(C(=O)OC)c2[nH]1,258
COC(=O)c1cccc2c1[N]C(OC(C)=O)=C2,COC(=O)c1cccc2cc(OC(C)=O)[n-]c12,296
N=C([O])CCO,N=C([O-])CCO,318
[NH]C(=O)c1ccc(Br)nc1,[NH-]C(=O)c1ccc(Br)nc1,337